Distorted molecules, computed forces (eV/Å, ±0.009) and positions (Å). Atoms in the order of the SMILES, hydrogens last

**O=C1N[C@H](OC(F)(F)F)[C@@H]1[SiH3]**

Energy above the relaxed shape: 0.240 eV

atom Fx Fy Fz x y z
O1 1.209 -0.316 0.733 -1.925 1.580 -1.956
C2 -1.421 0.168 -1.013 -1.035 0.967 -1.400
N3 0.143 -0.327 0.548 -0.760 -0.383 -1.422
C4 1.522 1.236 -1.053 0.386 -0.313 -0.565
O5 -0.057 0.856 0.073 0.333 -0.965 0.687
C6 -0.656 -0.380 0.914 0.752 -2.229 0.670
F7 0.610 -0.057 -0.102 0.456 -2.737 1.862
F8 0.004 0.191 0.261 2.044 -2.390 0.403
F9 -0.333 -0.770 -0.924 0.085 -2.920 -0.230
C10 -1.669 -2.278 0.985 0.149 1.261 -0.468
Si11 0.737 0.459 -0.186 -0.334 1.884 1.244
H12 -0.140 0.229 0.001 -1.157 -1.180 -1.894
H13 -0.712 0.189 0.332 1.345 -0.597 -1.060
H14 1.370 1.028 -0.757 0.890 1.835 -0.916
H15 0.107 -0.087 0.083 0.821 1.735 2.136
H16 -0.569 -0.404 0.129 -1.472 1.201 1.790
H17 -0.144 0.262 -0.024 -0.604 3.311 1.105

**O=C(O)[C@H]1C[C@H]1/C=C/c1ccc(F)cc1**

Energy above the relaxed shape: 7.999 eV

atom Fx Fy Fz x y z
O1 4.637 0.233 1.267 -0.381 -1.408 2.967
C2 -4.957 1.889 0.941 0.890 -1.372 3.153
O3 5.558 -5.457 -6.785 1.470 -0.639 4.239
C4 3.896 -0.280 -0.652 1.792 -1.937 2.193
C5 -0.061 5.328 1.029 1.298 -3.073 1.212
C6 -10.675 -1.736 5.906 1.614 -1.635 0.662
C7 22.952 -1.826 -11.329 0.398 -0.773 0.193
C8 0.090 3.171 -5.175 0.633 0.083 -0.729
C9 -0.414 -1.192 1.718 -0.470 0.909 -1.397
C10 2.525 0.196 2.543 -1.792 1.061 -0.846
C11 -2.105 -6.495 8.156 -2.669 2.055 -1.319
C12 -4.844 6.865 -3.629 -2.439 2.442 -2.511
F13 1.336 -1.668 -0.314 -3.434 3.468 -2.878
C14 7.707 -1.795 -3.872 -1.314 2.477 -3.128
C15 -4.101 3.543 -2.042 -0.222 1.546 -2.543
H16 -6.489 3.534 4.280 0.850 -0.266 4.687
H17 -2.945 -0.688 -1.034 2.947 -1.843 2.557
H18 1.051 -2.344 -0.437 2.067 -3.702 0.982
H19 0.052 -0.982 -0.150 0.235 -3.177 1.348
H20 8.267 1.290 -4.816 2.389 -1.501 0.198
H21 -20.871 -1.265 14.676 -0.233 -0.803 0.668
H22 -1.689 -0.556 1.466 1.626 0.207 -1.330
H23 -1.264 0.823 -1.599 -1.754 0.611 0.211
H24 1.215 0.953 -1.636 -3.614 2.042 -0.672
H25 -1.105 -1.445 2.559 -1.027 3.076 -4.121
H26 2.233 -0.093 -1.068 0.671 1.548 -3.040

**C#CC(=O)CCC(=O)C(N)=O**

Energy above the relaxed shape: 1.153 eV

atom Fx Fy Fz x y z
C1 0.034 0.002 -0.076 -0.871 -0.977 4.130
C2 -0.051 -0.016 0.082 -0.388 -0.883 3.028
C3 -0.019 0.021 -0.006 0.144 -0.783 1.676
O4 0.034 -0.008 -0.008 1.308 -0.518 1.475
C5 0.008 -0.048 -0.002 -0.846 -1.049 0.567
C6 -0.001 -0.005 0.010 -0.241 -0.808 -0.798
C7 -0.206 0.427 0.475 0.051 0.647 -1.029
O8 -0.140 -0.044 0.201 -0.316 1.538 -0.296
C9 -4.345 11.680 11.048 0.840 0.975 -2.304
N10 0.001 1.342 0.358 1.118 2.286 -2.423
O11 4.662 -13.415 -12.056 1.110 0.209 -3.000
H12 0.005 0.004 -0.002 -1.276 -1.055 5.109
H13 0.008 0.015 -0.008 -1.719 -0.419 0.739
H14 -0.003 0.008 0.003 -1.182 -2.084 0.671
H15 -0.033 -0.018 -0.006 -0.909 -1.138 -1.595
H16 0.010 -0.020 0.020 0.686 -1.364 -0.939
H17 -0.020 0.007 0.040 1.641 2.611 -3.214
H18 0.057 0.068 -0.073 0.815 2.916 -1.704

**N#Cc1ccc(C2C=CC=C2)cc1**

Energy above the relaxed shape: 0.294 eV

atom Fx Fy Fz x y z
N1 -0.003 -0.066 -0.016 0.798 5.297 0.890
C2 -0.040 0.036 0.029 0.715 4.161 0.674
C3 -0.095 -0.279 -0.032 0.617 2.756 0.407
C4 -0.972 -1.495 -0.033 -0.589 2.084 0.628
C5 6.011 3.548 -1.054 -0.752 0.686 0.378
C6 -1.596 -0.033 0.476 0.426 0.022 -0.122
C7 0.147 -0.033 -0.061 0.305 -1.457 -0.407
C8 0.035 0.007 -0.024 -0.773 -1.794 -1.405
C9 -0.034 -0.025 0.023 -1.630 -2.676 -0.864
C10 0.018 0.027 -0.016 -1.210 -2.977 0.510
C11 0.018 -0.021 0.023 -0.099 -2.274 0.793
C12 -0.316 0.129 0.125 1.622 0.701 -0.337
C13 0.058 -0.020 -0.024 1.724 2.063 -0.076
H14 0.054 0.146 0.017 -1.443 2.630 1.003
H15 -3.255 -1.831 0.589 -1.609 0.203 0.531
H16 0.007 -0.048 -0.014 1.270 -1.815 -0.781
H17 0.003 -0.005 0.016 -0.814 -1.371 -2.397
H18 -0.006 0.001 -0.009 -2.494 -3.105 -1.349
H19 -0.007 -0.006 0.008 -1.720 -3.656 1.174
H20 -0.010 0.001 -0.018 0.450 -2.270 1.722
H21 -0.016 -0.035 -0.003 2.481 0.164 -0.713
H22 0.001 0.002 0.001 2.653 2.587 -0.245

**CO[C@](O)(Cc1ccc(Cl)cc1)C(=O)O**

Energy above the relaxed shape: 0.574 eV

atom Fx Fy Fz x y z
C1 1.059 -0.624 -3.016 -2.640 -1.123 -2.430
O2 -0.384 -0.299 -0.202 -1.275 -1.293 -2.091
C3 -0.061 -0.233 0.728 -0.824 -0.380 -1.154
O4 -2.068 3.062 0.804 -1.002 0.906 -1.546
C5 0.062 -0.433 0.545 0.657 -0.644 -0.977
C6 0.782 -1.160 1.209 1.235 0.124 0.179
C7 0.132 2.896 -0.938 1.543 -0.560 1.410
C8 -0.666 -0.048 -2.033 2.083 0.154 2.485
C9 0.551 -0.511 1.647 2.331 1.515 2.312
Cl10 -0.040 0.088 -0.053 3.021 2.358 3.674
C11 -0.545 -0.564 -1.111 2.100 2.187 1.158
C12 -0.262 1.307 0.016 1.565 1.456 0.075
C13 1.802 -3.268 -0.101 -1.615 -0.542 0.154
O14 -1.449 1.757 0.891 -2.295 0.280 0.640
O15 -0.795 1.254 0.282 -1.428 -1.799 0.703
H16 -1.298 -0.478 2.142 -3.304 -1.306 -1.666
H17 0.215 0.649 0.657 -2.847 -1.874 -3.232
H18 0.071 0.309 -0.101 -2.833 -0.141 -2.836
H19 2.047 -1.756 -1.616 -1.709 1.394 -0.947
H20 -0.038 -0.096 -0.147 1.140 -0.347 -1.904
H21 0.123 0.285 -0.156 0.774 -1.722 -0.814
H22 -0.324 -1.697 0.213 1.357 -1.578 1.476
H23 0.330 -0.359 1.164 2.307 -0.356 3.372
H24 0.078 0.317 -0.186 2.305 3.235 1.102
H25 0.165 -0.309 0.110 1.319 2.013 -0.829
H26 0.516 -0.092 -0.750 -1.960 -1.789 1.533

**CCC(=O)/C=C(\O)Cl**

Energy above the relaxed shape: 1.621 eV

atom Fx Fy Fz x y z
C1 -1.489 -6.167 -1.278 1.513 -1.477 1.118
C2 4.399 2.471 -7.799 0.159 -1.273 0.539
C3 2.440 3.001 0.272 -0.011 0.163 -0.009
O4 -2.709 -3.106 -0.020 0.986 1.045 0.096
C5 0.466 -3.744 0.728 -1.247 0.617 -0.634
C6 2.163 2.994 -0.042 -1.339 1.843 -1.102
O7 -0.912 -0.593 -0.082 -0.352 2.735 -0.994
Cl8 -0.447 0.507 -0.415 -2.755 2.351 -1.863
H9 0.777 2.413 3.403 1.648 -0.912 1.921
H10 0.560 0.307 -0.700 2.308 -1.389 0.425
H11 0.393 2.685 -0.574 1.496 -2.642 1.466
H12 -5.375 -1.535 4.253 -0.637 -1.415 1.039
H13 0.525 0.644 2.132 -0.018 -1.851 -0.489
H14 0.341 0.284 0.546 -2.027 -0.099 -0.913
H15 -1.132 -0.158 -0.426 0.459 2.225 -0.501